# Conformers (computed, gas phase, atoms numbered as in the SMILES, hydrogens last, ±0.1 kcal/mol)

## COc1ccc(COC(=O)/C=C\[SiH3])cc1

| conformer | shape | relative energy (kcal/mol) |
| --- | --- | --- |
| 1 | C1-O2-C3-C4 1°; C5-C6-C7-O8 -98°; C6-C7-O8-C9 85°; C7-O8-C9-O10 2°; O8-C9-C11-C12 -179° | 0.00 |
| 2 | C1-O2-C3-C4 1°; C5-C6-C7-O8 -84°; C6-C7-O8-C9 -85°; C7-O8-C9-O10 -1°; O8-C9-C11-C12 179° | 0.16 |
| 3 | C1-O2-C3-C4 179°; C5-C6-C7-O8 -98°; C6-C7-O8-C9 83°; C7-O8-C9-O10 2°; O8-C9-C11-C12 178° | 0.19 |
| 4 | C1-O2-C3-C4 -2°; C5-C6-C7-O8 90°; C6-C7-O8-C9 -180°; C7-O8-C9-O10 0°; O8-C9-C11-C12 -180° | 0.79 |
| 5 | C1-O2-C3-C4 -1°; C5-C6-C7-O8 94°; C6-C7-O8-C9 -85°; C7-O8-C9-O10 -5°; O8-C9-C11-C12 -8° | 1.45 |

## OCSCOc1ccccc1

| conformer | shape | relative energy (kcal/mol) |
| --- | --- | --- |
| 1 | H12-O1-C2-S3 57°; O1-C2-S3-C4 66°; C2-S3-C4-O5 71°; S3-C4-O5-C6 76°; C4-O5-C6-C7 179° | 0.00 |
| 2 | H12-O1-C2-S3 -55°; O1-C2-S3-C4 76°; C2-S3-C4-O5 -64°; S3-C4-O5-C6 -80°; C4-O5-C6-C7 5° | 0.02 |
| 3 | H12-O1-C2-S3 52°; O1-C2-S3-C4 -80°; C2-S3-C4-O5 62°; S3-C4-O5-C6 -178°; C4-O5-C6-C7 -3° | 0.67 |
| 4 | H12-O1-C2-S3 57°; O1-C2-S3-C4 66°; C2-S3-C4-O5 72°; S3-C4-O5-C6 -179°; C4-O5-C6-C7 -3° | 1.19 |

## O=C(O[C@H]1[C@@H](O)CN[C@@H]1C#CN1CCCC1)c1ccccc1

| conformer | shape | relative energy (kcal/mol) |
| --- | --- | --- |
| 1 | O1-C2-O3-C4 -2°; C2-O3-C4-C5 85°; C4-C5-O6-H25 -47°; O1-C2-C17-C18 -176°; hydrogen bond O6-H···O1 2.13 Å | 0.00 |
| 2 | O1-C2-O3-C4 5°; C2-O3-C4-C5 70°; C4-C5-O6-H25 65°; O1-C2-C17-C18 -1° | 0.05 |
| 3 | O1-C2-O3-C4 5°; C2-O3-C4-C5 70°; C4-C5-O6-H25 65°; O1-C2-C17-C18 -179° | 0.07 |
| 4 | O1-C2-O3-C4 -5°; C2-O3-C4-C5 87°; C4-C5-O6-H25 -52°; O1-C2-C17-C18 -5° | 0.64 |
| 5 | O1-C2-O3-C4 -4°; C2-O3-C4-C5 89°; C4-C5-O6-H25 -53°; O1-C2-C17-C18 175° | 0.67 |

## O=C(O[C@@H]1[C@@H](C#CN2CCCC2)NC[C@H]1O)c1ccccc1

| conformer | shape | relative energy (kcal/mol) |
| --- | --- | --- |
| 1 | O1-C2-O3-C4 -2°; C2-O3-C4-C5 -178°; C14-C15-O16-H37 176°; O1-C2-C17-C18 0°; hydrogen bond O16-H···O1 2.12 Å | 0.00 |
| 2 | O1-C2-O3-C4 -2°; C2-O3-C4-C5 -177°; C14-C15-O16-H37 176°; O1-C2-C17-C18 -176°; hydrogen bond O16-H···O1 2.12 Å | 0.25 |
| 3 | O1-C2-O3-C4 -2°; C2-O3-C4-C5 -178°; C14-C15-O16-H37 176°; O1-C2-C17-C18 -2°; hydrogen bond O16-H···O1 2.11 Å | 0.82 |
| 4 | O1-C2-O3-C4 -4°; C2-O3-C4-C5 -176°; C14-C15-O16-H37 171°; O1-C2-C17-C18 -6°; hydrogen bond O16-H···O1 2.07 Å | 0.93 |
| 5 | O1-C2-O3-C4 -3°; C2-O3-C4-C5 -176°; C14-C15-O16-H37 171°; O1-C2-C17-C18 176°; hydrogen bond O16-H···O1 2.08 Å | 0.99 |

## C=CCC=C=COC(C)=O

| conformer | shape | relative energy (kcal/mol) |
| --- | --- | --- |
| 1 | C1-C2-C3-C4 117°; C2-C3-C4-C5 116°; C5-C6-O7-C8 175°; C6-O7-C8-C9 179° | 0.00 |
| 2 | C1-C2-C3-C4 -121°; C2-C3-C4-C5 6°; C5-C6-O7-C8 -176°; C6-O7-C8-C9 -179° | 0.05 |
| 3 | C1-C2-C3-C4 -120°; C2-C3-C4-C5 4°; C5-C6-O7-C8 -179°; C6-O7-C8-C9 179° | 0.05 |
| 4 | C1-C2-C3-C4 10°; C2-C3-C4-C5 -118°; C5-C6-O7-C8 -177°; C6-O7-C8-C9 -179° | 0.13 |
| 5 | C1-C2-C3-C4 -123°; C2-C3-C4-C5 123°; C5-C6-O7-C8 179°; C6-O7-C8-C9 179° | 0.45 |

## C=C(CO/C=C/[Si](C)(C)C)[S@](C)=O

| conformer | shape | relative energy (kcal/mol) |
| --- | --- | --- |
| 1 | C1-C2-C3-O4 -129°; C2-C3-O4-C5 -177°; C3-O4-C5-C6 -2°; C5-C6-Si7-C8 -1°; C1-C2-S11-C12 104° | 0.00 |
| 2 | C1-C2-C3-O4 103°; C2-C3-O4-C5 180°; C3-O4-C5-C6 -2°; C5-C6-Si7-C8 -1°; C1-C2-S11-C12 -108° | 0.83 |
| 3 | C1-C2-C3-O4 6°; C2-C3-O4-C5 -180°; C3-O4-C5-C6 1°; C5-C6-Si7-C8 2°; C1-C2-S11-C12 -101° | 1.13 |
| 4 | C1-C2-C3-O4 7°; C2-C3-O4-C5 81°; C3-O4-C5-C6 -3°; C5-C6-Si7-C8 -117°; C1-C2-S11-C12 -104° | 1.37 |
| 5 | C1-C2-C3-O4 151°; C2-C3-O4-C5 -73°; C3-O4-C5-C6 -1°; C5-C6-Si7-C8 -176°; C1-C2-S11-C12 119° | 1.71 |